**Conformers of CP(C)[C@H]1C(=O)N[C@@H]1c1ccc(C#N)cc1, computed (gas phase, atoms numbered as in the SMILES, hydrogens last, ±0.4 kJ/mol)**

conformer	shape	relative energy (kJ/mol)
1	C1-P2-C4-C5 68°; N7-C8-C9-C10 -25°	0.0
2	C1-P2-C4-C5 76°; N7-C8-C9-C10 -31°	3.4
3	C1-P2-C4-C5 -153°; N7-C8-C9-C10 151°	7.6